## Calculated reaction enthalpies from bond strengths (isolated molecules, 298.15 K, bond dissociation enthalpies in kJ/mol, from a machine-learned potential, ±2 kJ/mol)

CC(=O)CC1C=CNC=C1 + F (hydrogen fluoride) -> CC(=O)F + CC1C=CNC=C1: ΔH -11.0 kJ/mol
  broken: C-C in CC(=O)CC1C=CNC=C1 354.7, F-H in F (hydrogen fluoride) 570.3
  formed: C-F in CC(=O)F 509.2, C-H in CC1C=CNC=C1 426.8